Distorted molecules: calculated positions (Å), displacements from the relaxed shape (Å), forces (eV/Å, ±0.009) and work on the way back, half of force times distance (eV); atoms in the order of the SMILES, hydrogens last

CO/C(CN(C)C)=N/CO:

24
positions, displacements, forces, work
C -1.01 1.41 -2.77 0.03 0.00 0.00 -1.79 0.46 0.58 0.03
O -1.32 0.91 -1.44 -0.03 -0.02 0.01 0.68 0.22 -0.34 0.01
C -0.47 -0.06 -1.00 0.00 -0.01 0.02 -1.10 0.84 -0.31 0.01
C -0.85 -0.46 0.37 -0.02 0.01 -0.02 2.13 -1.80 0.58 0.04
N 0.24 -0.09 1.34 0.04 0.01 -0.01 -1.70 -1.13 0.14 0.04
C 0.33 1.34 1.42 -0.02 -0.01 -0.01 0.76 1.22 0.85 0.02
C -0.12 -0.64 2.65 0.01 0.01 -0.01 -0.22 -0.31 0.58 0.01
N 0.47 -0.46 -1.73 0.01 0.03 0.03 0.91 -0.77 -0.71 0.02
C 1.30 -1.57 -1.23 -0.01 -0.02 0.00 0.75 1.31 0.09 0.02
O 2.26 -1.13 -0.31 -0.01 -0.04 0.01 -0.47 0.18 0.42 0.00
H -1.77 2.18 -2.95 0.00 -0.01 -0.01 0.56 -0.33 0.21 0.00
H -0.02 1.81 -2.83 0.00 0.02 0.01 0.55 0.05 0.03 0.00
H -1.17 0.62 -3.47 -0.01 0.02 0.02 0.28 -0.42 -0.47 0.01
H -1.78 -0.07 0.62 0.02 -0.06 -0.02 -1.47 1.01 0.55 0.05
H -0.96 -1.56 0.41 -0.01 -0.01 -0.01 0.20 0.46 -0.03 0.00
H -0.60 1.85 1.75 -0.01 0.02 0.02 0.06 -0.37 -0.11 0.01
H 1.12 1.61 2.17 0.00 0.02 0.02 -0.59 -0.18 -0.88 0.01
H 0.58 1.70 0.43 -0.06 -0.04 -0.02 0.23 0.38 -0.04 0.01
H 0.64 -0.35 3.38 0.00 0.03 0.01 -0.02 -0.14 -0.18 0.00
H -1.09 -0.25 3.05 0.00 0.01 0.02 0.48 -0.17 -0.49 0.01
H -0.18 -1.75 2.62 0.01 -0.02 0.02 0.10 0.71 -0.13 0.01
H 0.65 -2.30 -0.79 -0.05 0.04 -0.01 -0.36 -0.77 0.18 0.01
H 1.86 -1.98 -2.07 0.00 0.00 -0.01 -0.33 0.01 0.16 0.00
H 1.76 -0.73 0.45 0.00 0.02 0.01 0.36 -0.44 -0.69 0.01

Sum of the work: 0.31 eV. Energy above the relaxed shape: 0.30 eV

O/C=C\S:

8
positions, displacements, forces, work
O -0.21 -1.64 -0.33 0.03 0.00 -0.02 0.68 0.43 0.59 0.00
C -0.38 -0.39 -0.77 0.10 0.00 -0.02 -3.14 2.59 -1.81 0.14
C -0.02 0.86 -0.25 -0.06 0.13 0.00 2.16 -8.59 2.04 0.62
S 1.28 0.54 1.06 0.05 -0.11 0.01 -2.20 1.40 0.11 0.13
H 0.30 -1.53 0.48 -0.09 0.03 0.05 0.45 -0.33 0.39 0.02
H -1.19 -0.49 -1.60 -0.03 -0.11 -0.01 1.71 0.73 1.15 0.07
H -0.22 1.71 -0.70 -0.02 0.02 -0.02 -0.77 4.08 -1.91 -0.07
H 0.36 0.83 2.06 -0.05 -0.07 -0.02 1.11 -0.30 -0.56 0.01

Sum of the work: 0.92 eV. Energy above the relaxed shape: 0.92 eV

OC[C@H](O)/C=C/CF:

17
positions, displacements, forces, work
O -2.05 -0.07 1.26 0.00 0.00 0.00 0.00 -0.01 0.02 0.00
C -1.77 -1.16 0.39 0.00 0.00 0.00 0.00 0.00 -0.04 0.00
C -0.27 -1.31 0.19 0.00 0.00 0.00 0.00 -0.01 0.01 0.00
O 0.36 -1.45 1.44 0.00 0.00 0.00 0.03 0.01 -0.02 0.00
C 0.27 -0.15 -0.60 0.00 0.00 0.00 -0.03 -0.06 0.02 0.00
C 1.19 0.70 -0.15 0.00 0.00 0.00 -0.19 0.06 -0.40 0.00
C 1.72 1.86 -0.92 0.00 0.00 0.00 -1.02 0.15 -1.78 0.00
F 1.00 2.01 -2.25 -0.06 0.01 -0.12 1.56 -0.32 2.86 0.22
H -1.76 0.73 0.82 0.00 0.00 0.00 0.00 0.03 -0.01 0.00
H -2.16 -2.05 0.88 0.00 0.00 0.00 0.00 -0.01 0.00 0.00
H -2.27 -1.04 -0.58 0.00 0.00 0.00 0.00 0.00 0.02 0.00
H -0.08 -2.23 -0.37 0.00 0.00 0.00 0.00 0.01 0.00 0.00
H -0.12 -0.88 2.05 0.00 0.00 0.00 -0.02 0.01 0.02 0.00
H -0.15 0.00 -1.59 0.00 0.00 0.00 0.02 0.02 0.01 0.00
H 1.63 0.54 0.83 0.00 0.00 0.00 0.03 0.05 0.00 0.00
H 1.60 2.79 -0.37 0.00 0.00 0.00 -0.19 0.03 -0.35 0.00
H 2.78 1.73 -1.14 0.00 0.00 0.00 -0.20 0.04 -0.35 0.00

Sum of the work: 0.22 eV. Energy above the relaxed shape: 0.26 eV

COc1ccc(/C(=C/Cl)C2CC2)cc1:

27
positions, displacements, forces, work
C -2.53 2.37 -3.14 0.00 0.00 0.00 0.41 -0.53 0.38 0.00
O -2.17 1.02 -2.96 0.00 0.00 0.00 1.65 -0.63 1.80 0.00
C -1.09 0.69 -1.78 0.18 -0.06 0.19 -8.15 0.88 -9.39 1.65
C -0.72 1.70 -1.13 0.00 0.00 0.00 3.29 4.06 4.63 0.00
C 0.19 1.31 -0.15 0.00 0.00 0.00 0.78 0.53 1.05 0.00
C 0.56 -0.03 0.01 0.00 0.00 0.00 -0.01 0.13 0.01 0.00
C 1.55 -0.44 1.03 0.00 0.00 0.00 0.01 -0.03 0.03 0.00
C 2.61 0.34 1.26 0.00 0.00 0.00 0.05 0.00 0.03 0.00
Cl 3.81 -0.04 2.44 0.00 0.00 0.00 -0.04 0.01 -0.04 0.00
C 1.37 -1.74 1.75 0.00 0.00 0.00 0.02 -0.03 -0.02 0.00
C 0.00 -2.21 2.14 0.00 0.00 0.00 0.01 0.00 0.00 0.00
C 0.96 -1.73 3.19 0.00 0.00 0.00 0.00 -0.02 0.01 0.00
C -0.03 -0.97 -0.84 0.00 0.00 0.00 0.41 -1.12 0.27 0.00
C -0.93 -0.60 -1.82 0.00 0.00 0.00 1.97 -3.84 1.57 0.00
H -1.66 2.98 -3.39 0.00 0.00 0.00 0.00 0.16 -0.06 0.00
H -3.24 2.38 -3.97 0.00 0.00 0.00 -0.05 0.03 -0.06 0.00
H -3.01 2.77 -2.25 0.00 0.00 0.00 -0.09 0.15 0.02 0.00
H -0.98 2.75 -1.21 0.00 0.00 0.00 -0.23 -0.28 -0.33 0.00
H 0.59 2.06 0.52 0.00 0.00 0.00 0.08 -0.05 0.09 0.00
H 2.81 1.25 0.72 0.00 0.00 0.00 0.00 0.00 0.00 0.00
H 2.09 -2.51 1.48 0.00 0.00 0.00 -0.02 0.03 0.01 0.00
H -0.20 -3.27 2.09 0.00 0.00 0.00 0.00 0.00 0.00 0.00
H -0.83 -1.58 1.89 0.00 0.00 0.00 -0.02 0.01 0.01 0.00
H 1.42 -2.45 3.85 0.00 0.00 0.00 -0.01 0.01 -0.01 0.00
H 0.77 -0.76 3.64 0.00 0.00 0.00 -0.01 0.01 0.00 0.00
H 0.23 -2.02 -0.72 0.00 0.00 0.00 0.09 -0.02 0.10 0.00
H -1.37 -1.33 -2.48 0.00 0.00 0.00 -0.16 0.54 -0.09 0.00

Sum of the work: 1.65 eV. Energy above the relaxed shape: 1.90 eV

O/C(=C\Cl)COC(F)(F)F:

14
positions, displacements, forces, work
O 0.58 -1.42 -1.92 -0.01 -0.01 0.01 0.75 0.06 0.02 0.00
C 0.76 -0.70 -0.79 0.02 0.02 -0.01 -1.84 0.16 0.72 0.02
C 1.86 -0.60 -0.07 -0.01 0.02 0.02 0.58 -1.46 -2.38 0.04
Cl 3.28 -1.40 -0.68 -0.02 0.02 -0.02 -0.05 0.13 0.22 0.00
C -0.57 -0.08 -0.35 -0.02 0.00 0.03 1.59 -0.45 -2.31 0.05
O -0.35 0.64 0.81 -0.01 0.00 -0.02 1.48 -0.02 0.92 0.02
C -1.38 1.26 1.29 0.04 -0.01 -0.01 -2.65 0.91 0.64 0.06
F -1.10 1.89 2.42 -0.01 -0.01 0.01 0.32 -0.32 -0.63 0.00
F -1.90 2.15 0.42 0.01 -0.02 -0.02 0.31 -0.09 0.33 0.00
F -2.42 0.41 1.56 0.00 -0.01 -0.02 0.46 0.18 -0.03 0.00
H 1.45 -1.80 -2.15 0.01 0.01 0.00 -0.41 0.07 -0.03 0.00
H 1.95 -0.08 0.80 -0.02 -0.01 -0.03 0.21 1.21 1.98 0.04
H -0.86 0.56 -1.18 0.01 -0.04 -0.01 -0.20 0.24 0.13 0.01
H -1.30 -0.85 -0.27 0.01 0.00 -0.03 -0.57 -0.61 0.42 0.01

Sum of the work: 0.25 eV. Energy above the relaxed shape: 0.26 eV

C#CCC[C@](O)(C#N)C1CC1:

22
positions, displacements, forces, work
C -0.24 -0.96 3.47 0.00 0.00 0.00 0.00 -0.01 0.00 0.00
C 0.21 -0.05 2.82 0.00 0.00 0.00 -0.08 -0.03 0.05 0.00
C 0.74 1.04 2.00 0.00 0.00 0.00 -3.45 0.41 0.27 0.00
C 0.12 1.12 0.60 0.00 0.00 0.00 -0.06 0.03 -0.02 0.00
C 0.35 -0.11 -0.29 0.00 0.00 0.00 -0.01 -0.02 0.03 0.00
O -0.38 -1.23 0.15 0.00 0.00 0.00 0.00 0.00 0.04 0.00
C 1.81 -0.43 -0.31 0.00 0.00 0.00 0.00 0.01 0.00 0.00
N 2.94 -0.64 -0.30 0.00 0.00 0.00 0.01 0.00 0.01 0.00
C -0.08 0.20 -1.71 0.00 0.00 0.00 0.00 0.01 -0.02 0.00
C -1.53 0.08 -2.08 0.00 0.00 0.00 -0.01 -0.01 0.03 0.00
C -0.53 -0.91 -2.62 0.00 0.00 0.00 0.00 -0.02 -0.01 0.00
H -0.63 -1.75 4.06 0.00 0.00 0.00 0.01 0.01 -0.01 0.00
H 0.56 1.98 2.52 0.00 0.00 0.00 -0.07 -0.01 -0.01 0.00
H 1.74 0.93 1.93 -0.08 0.01 0.01 3.67 -0.40 -0.29 0.15
H -0.95 1.26 0.66 0.00 0.00 0.00 0.00 0.00 -0.01 0.00
H 0.55 1.98 0.09 0.00 0.00 0.00 -0.01 -0.01 0.00 0.00
H -0.27 -1.31 1.10 0.00 0.00 0.00 -0.01 0.00 -0.04 0.00
H 0.48 1.00 -2.16 0.00 0.00 0.00 0.00 0.00 0.00 0.00
H -1.94 0.82 -2.75 0.00 0.00 0.00 0.00 0.00 0.00 0.00
H -2.21 -0.28 -1.31 0.00 0.00 0.00 0.01 0.01 -0.02 0.00
H -0.56 -1.90 -2.20 0.00 0.00 0.00 0.00 0.01 0.00 0.00
H -0.26 -0.84 -3.66 0.00 0.00 0.00 0.00 0.00 0.01 0.00

Sum of the work: 0.15 eV. Energy above the relaxed shape: 0.15 eV